**Calculated electron affinities of radicals (gas phase, 298.15 K, from a machine-learned potential, ±2 kJ/mol)**

radical: anion | electron affinity (kJ/mol)
C=Cc1cccc([N]CC(F)(F)F)c1: C=Cc1cccc([N-]CC(F)(F)F)c1 | 214
[CH2]C(=O)OC(CC(C)C)c1ccncc1: [CH2-]C(=O)OC(CC(C)C)c1ccncc1 | 210
C=CC([CH]C(C)=O)SC=CS(C)=O: C=CC([CH-]C(C)=O)SC=CS(C)=O | 248
[CH2]C(=O)CC(C=C)SC=CS(C)=O: C=CC(CC([CH2-])=O)SC=CS(C)=O | 248
[CH2]S(=O)C=CSC(C=C)CC(C)=O: C=CC(CC(C)=O)SC=CS([CH2-])=O | 202
[CH2]S(=O)(=O)C(Br)CC[SiH3]: [CH2-]S(=O)(=O)C(Br)CC[SiH3] | 258
CS(=O)(=O)[C](Br)CC[SiH3]: CS(=O)(=O)[C-](Br)CC[SiH3] | 241
CP(C)CO[O]: CP(C)CO[O-] | 148
[O]CC1CCC(F)C(S)C1: [O-]CC1CCC(F)C(S)C1 | 221
OCC1CCC(F)C([S])C1: OCC1CCC(F)C([S-])C1 | 249